Electron affinities of radicals, computed (isolated molecules, 298.15 K, ±0.5 kcal/mol):

radical	anion	electron affinity (kcal/mol)
NC(=O)[C]1C(=O)NC1CC(=O)O	NC(=O)[C-]1C(=O)NC1CC(=O)O	75.5
NC(=O)C1C(=O)[N]C1CC(=O)O	NC(=O)C1C(=O)[N-]C1CC(=O)O	88.8
NC(=O)C1C(=O)NC1[CH]C(=O)O	NC(=O)C1C(=O)NC1[CH-]C(=O)O	60.9
NC(=O)C1C(=O)NC1CC([O])=O	NC(=O)C1C(=O)NC1CC(=O)[O-]	97.1
[O]S(=O)(=O)Oc1ccc(CO)cc1	O=S(=O)([O-])Oc1ccc(CO)cc1	119.3
[O]Cc1ccc(OS(=O)(=O)O)cc1	O=S(=O)(O)Oc1ccc(C[O-])cc1	60.1
[CH2]C(=O)Nc1ccon1	[CH2-]C(=O)Nc1ccon1	49.0
CC(=O)[N]c1ccon1	CC(=O)[N-]c1ccon1	71.9
[NH]C(=O)CS(=O)(=O)NCS	[NH-]C(=O)CS(=O)(=O)NCS	89.9
NC(=O)[CH]S(=O)(=O)NCS	NC(=O)[CH-]S(=O)(=O)NCS	71.1
NC(=O)CS(=O)(=O)[N]CS	NC(=O)CS(=O)(=O)[N-]CS	83.8
NC(=O)CS(=O)(=O)NC[S]	NC(=O)CS(=O)(=O)NC[S-]	78.7
COC(=O)[CH]C=CC(=O)CO	COC(=O)[CH-]C=CC(=O)CO	65.1
COC(=O)CC=CC(=O)[CH]O	COC(=O)CC=CC(=O)[CH-]O	42.7
COC(=O)CC=CC(=O)C[O]	COC(=O)CC=CC(=O)C[O-]	56.5
[NH]N1CCC(S)C1	[NH-]N1CCC(S)C1	9.0
NN1CCC([S])C1	NN1CCC([S-])C1	52.0
[CH2]C(=O)c1ccc(SC)nn1	[CH2-]C(=O)c1ccc(SC)nn1	51.9
[CH2]C(=O)OC(C)CC1CO1	[CH2-]C(=O)OC(C)CC1CO1	44.6